Calculated forces (±0.009 eV/Å), one bond to hydrogen stretched or pressed. Atoms in the order of the SMILES, hydrogens last

molecule                                  bond     relaxed length (Å)  length (Å)  force on H, away from its neighbour (eV/Å)  energy above the relaxed shape (eV)
O=C[C@H]1CCC=C1C(=O)O                     C4–H13   1.087               1.413       -4.592                                      1.013
C=C(CO/C=C\Oc1ccccc1)[C@H]1CO1            C15–H29  1.082               0.951       6.667                                       0.382
O=C(O)C[C@H]1C[C@H]1C1CCC1                C5–H15   1.081               1.297       -4.099                                      0.543
N=C(COc1ccccc1)OCN                        C3–H16   1.094               1.420       -4.281                                      0.957
C=C[C@H](S/C=C/Cl)S(C)(=O)=O              C1–H12   1.082               1.190       -2.825                                      0.171
CC#CC(=O)C(=O)C(C)C                       C10–H18  1.088               0.957       6.393                                       0.367
C[S@](=O)[C@@H]1C(=O)NC(=O)[C@H]1c1ccco1  C10–H21  1.097               1.206       -2.531                                      0.155